**Calculated isomers (gas phase, 298.15 K, machine-learned potential, ±0.012 eV)**

C18H30N4O2

isomer	relative enthalpy (eV)
Nc1nccc(O[C@]2(N)CCC[C@H](CCO)[C@@H]3CCCC[C@H]3C2)n1	0.321
Nc1nccc(O[C@]2(N)CCC[C@H](CCO)[C@@H]3CCCC[C@@H]3C2)n1	0.257
Nc1nccc(O[C@]2(N)CCC[C@H](CCO)[C@H]3CCCC[C@@H]3C2)n1	0.061
Nc1nccc(O[C@]2(N)CCC[C@@H](CCO)[C@H]3CCCC[C@H]3C2)n1	0.000

C8H14OS

isomer	relative enthalpy (eV)
C1CC[C@H]2OCSC[C@H]2C1	0.042
C1CC[C@H]2OCSC[C@@H]2C1	0.000